Electron affinities of radicals, calculated (gas phase, 298.15 K, ±0.4 kcal/mol)

| radical | anion | electron affinity (kcal/mol) |
| --- | --- | --- |
| O=CC[C](O)C=O | O=CC[C-](O)C=O | 43.6 |
| O=C[C](Br)C[SiH3] | O=C[C-](Br)C[SiH3] | 48.6 |
| NC[C](Cl)C=O | NC[C-](Cl)C=O | 49.3 |
| O=C[C](Cl)CCCl | O=C[C-](Cl)CCCl | 53.6 |
| O=C[CH]CB(O)O | O=C[CH-]CB(O)O | 53.8 |
| O=C[C](Cl)CO | O=C[C-](Cl)CO | 55.5 |
| O=C[CH]C(C=O)CCl | O=C[CH-]C(C=O)CCl | 57.7 |
| O=C[CH]C(O)C=O | O=C[CH-]C(O)C=O | 61.0 |
| [O]C(C=O)CC=O | O=CCC([O-])C=O | 64.3 |
| [O]CC(Cl)C=O | O=CC(Cl)C[O-] | 64.8 |
| [O]B(O)CCC=O | O=CCCB([O-])O | 76.2 |